Geometry, calculated (gas phase, Å, at the energy minimum)

27
C10H11ClN2O3
H -1.5561 0.7125 0.4756
O -0.3694 -2.1786 0.3311
H -3.0910 0.3100 -1.7069
C 0.2913 0.2904 1.5317
H 1.9077 -0.9903 -0.2149
H -0.0069 0.9777 2.3214
C 1.4253 0.8744 0.7300
C 2.7852 2.7657 0.0707
C 3.1880 0.5875 -0.9012
C -2.3479 -1.2958 -0.6936
H -1.6333 -3.3754 0.1392
H 3.7594 -0.0373 -1.5714
C 3.4936 1.9391 -0.7882
C 1.7505 2.2236 0.8269
H 3.0418 3.8118 0.1460
H 1.1970 2.8631 1.5023
N -3.0979 -0.0590 -0.7681
H 0.5958 -0.6496 1.9879
C -1.0957 -1.1915 0.1760
Cl 4.7859 2.5987 -1.7318
N -0.8756 0.0042 0.7149
H -1.9761 -1.6164 -1.6714
C 2.1542 0.0609 -0.1397
O -4.4299 -2.3383 -0.1436
C -3.2352 -2.4519 -0.2010
O -2.5975 -3.5706 0.1102
H -4.0630 -0.2648 -0.5322

Structure: N[C@H](C(=O)O)C(=O)NCc1ccc(Cl)cc1

29
C10H12N2O4S
C 2.2384 0.5046 0.0378
C -1.5514 -1.2591 0.4511
S -1.6324 1.4154 0.4352
H -2.3775 -0.0362 1.9264
H -3.3810 -0.3599 -1.6271
O -1.8121 1.4507 -0.9797
C 0.8910 0.7205 -0.2250
N -2.2136 -0.0491 0.9290
C -3.0390 -1.3928 -1.6634
H 1.5090 -1.2868 -1.7174
H -3.7424 -1.9937 -1.0870
H 2.4320 1.9919 3.0822
C 1.9945 1.6257 2.1650
H 0.4474 0.4208 -1.1623
O -2.2293 2.3717 1.3051
H 3.8461 0.8210 1.3984
C 0.6332 1.7971 1.9335
C 2.7903 0.9757 1.2277
C 3.1220 -0.2421 -0.9170
C 0.0983 1.3439 0.7324
O -0.6781 -1.7448 -1.6928
N 2.4809 -1.0390 -1.8079
H -2.0526 -2.1019 0.9305
H 3.0606 -1.5905 -2.4142
H -2.9989 -1.7356 -2.6921
H -0.0048 2.2879 2.6547
H -0.4908 -1.2970 0.7078
O 4.3338 -0.1280 -0.8762
C -1.6739 -1.4704 -1.0550

Structure: CC(=O)CNS(=O)(=O)c1cccc(C(N)=O)c1